# Proton affinities of CC(=O)C(=O)Cc1cccs1 (computed, isolated molecules, 298.15 K, from a machine-learned potential, ±0.5 kcal/mol)

| ion formed | atom | proton affinity (kcal/mol) |
| --- | --- | --- |
| CC(=O)C(=[OH+])Cc1cccs1 | O | 195.1 |
| CC(=[OH+])C(=O)Cc1cccs1 | O | 194.3 |